# Calculated isomers (gas phase, 298.15 K, from a machine-learned potential, ±1.1 kJ/mol)

## C14H18N4O3S2

isomer: ΔH relative to the lowest isomer listed (kJ/mol)
O=S(=O)(Nc1ncsn1)[C@@H]1CCCC[C@@H](Oc2ccncc2)C1: 3.1
O=S(=O)(Nc1ncsn1)[C@@H]1CCCC[C@H](Oc2ccncc2)C1: 0.0

## C4H6N2O2

C=C(/C=C/N)[N+](=O)[O-]: 2.0
C=C(/C=C\N)[N+](=O)[O-]: 0.0